# Calculated enthalpies of isomers (isolated molecules, 298.15 K)

## C11H14BF3N4O4S (±0.3 kcal/mol)

isomer	ΔH relative to the lowest isomer listed (kcal/mol)
CN(OB(O)OC(F)F)[C@@]1(F)C[C@H]1Oc1ncnc2c1CSCN2	0.0
CN(OB(O)OC(F)F)[C@@]1(F)C[C@@H]1Oc1ncnc2c1CSCN2	1.5

## C11H16N2 (±0.6 kcal/mol)

isomer	ΔH relative to the lowest isomer listed (kcal/mol)
NC[C@@H]1CC[C@H]1c1ccc(N)cc1	18.7
CN(C)[C@@H]1CC[C@H]1c1ccncc1	33.1
NC[C@@H]1CC[C@H](c2ccncc2)C1	7.9
Nc1ccc([C@@H]2CC[C@H](N)C2)cc1	0.0

## C19H27NO2S (±0.3 kcal/mol)

isomer	ΔH relative to the lowest isomer listed (kcal/mol)
O=S(=O)(c1cnc2c(c1)CCCC2)[C@]12CCCC[C@H]1CCCC2	1.3
O=S(=O)(c1cnc2c(c1)CCCC2)[C@]12CCCC[C@@H]1CCCC2	0.0

## C15H30N5OP (±0.3 kcal/mol)

isomer	ΔH relative to the lowest isomer listed (kcal/mol)
CC(=O)[C@@H](C(C)C)[P@](C)c1nnn([C@@](C)(CN)C(C)(C)C)n1	0.8
CC(=O)[C@@H](C(C)C)[P@@](C)c1nnn([C@](C)(CN)C(C)(C)C)n1	0.0
CC(=O)[C@@H](C(C)C)[P@@](C)c1nnn([C@@](C)(CN)C(C)(C)C)n1	0.0
CC(=O)[C@@H](C(C)C)[P@](C)c1nnn([C@](C)(CN)C(C)(C)C)n1	0.7

## C9H11N (±0.5 kcal/mol)

isomer	ΔH relative to the lowest isomer listed (kcal/mol)
C/N=C(\C)c1ccccc1	0.0
C#CC/C=C/C=N/CC=C	70.2
C=CC/C=C/[C@@H]1C[C@@H]1C#N	41.4
C#CC1CCN(C#C)CC1	77.5
Cc1ccc(C2CC2)nc1	6.7

## C11H13NO3 (±0.2 kcal/mol)

isomer	ΔH relative to the lowest isomer listed (kcal/mol)
Cc1ccc([C@@H](N[C@@H]2CO2)C(=O)O)cc1	1.3
Cc1ccc([C@@H](N[C@H]2CO2)C(=O)O)cc1	0.0